Computed bonds broken and formed (gas phase, 298.15 K, bond dissociation enthalpies in kJ/mol, from a machine-learned potential, ±2 kJ/mol)

CCC(N)Br + hydrogen, [H][H] -> ammonia, N + CCCBr: ΔH -48.0 kJ/mol
  broken: N-C in CCC(N)Br 379.0, H-H in hydrogen, [H][H] 435.4
  formed: N-H in ammonia, N 448.6, C-H in CCCBr 413.8

CN(C)CCC(Br)CO + hydrogen sulfide, S -> OCS + CN(C)CCCBr: ΔH 36.0 kJ/mol
  broken: C-C in CN(C)CCC(Br)CO 375.5, S-H in hydrogen sulfide, S 380.5
  formed: C-S in OCS 304.6, C-H in CN(C)CCCBr 415.4

CN(C)CCCBr + hydrogen peroxide, OO -> OCBr + CN(C)CCO: ΔH -211.8 kJ/mol
  broken: C-C in CN(C)CCCBr 377.8, O-O in hydrogen peroxide, OO 209.5
  formed: C-O in OCBr 397.4, C-O in CN(C)CCO 401.7

COC(=O)CCC(Br)C(C)C + chloromethane, CCl -> CCCC(Br)C(C)C + COC(=O)Cl: ΔH 10.3 kJ/mol
  broken: C-C in COC(=O)CCC(Br)C(C)C 396.5, C-Cl in chloromethane, CCl 349.7
  formed: C-C in CCCC(Br)C(C)C 376.2, C-Cl in COC(=O)Cl 359.7

COC(=O)CCC(Br)C(F)(F)F + chloromethane, CCl -> CCC(=O)OC + FC(F)(F)C(Br)CCl: ΔH 12.9 kJ/mol
  broken: C-C in COC(=O)CCC(Br)C(F)(F)F 360.7, C-Cl in chloromethane, CCl 349.7
  formed: C-C in CCC(=O)OC 362.2, C-Cl in FC(F)(F)C(Br)CCl 335.3